# Reaction thermochemistry (calculated, gas phase, 298.15 K, machine-learned potential, ±2 kJ/mol)

reaction: type; reaction enthalpy (kJ/mol); ΔG (kJ/mol)
O=CC1CNCN1 + C#N → N#CC(O)C1CNCN1: addition of hydrogen cyanide to the carbonyl group; -67; -20
O=CC1CNCN1 + CN → CN=CC1CNCN1 + O: imine formation with methylamine; -16; -11
O=CC1CNCN1 + [H][H] → OCC1CNCN1: hydrogenation of the C=O bond; -78; -41
O=CC1CNCN1 + OO → O=C(O)C1CNCN1 + O: oxidation of the C(=O)-H group with hydrogen peroxide; -369; -362
O=CC1CNCO1 + ClCl → O=CC1CNC(Cl)O1 + Cl: chlorination of a saturated carbon; -147; -144
O=CC1CNCO1 + CN → CN=CC1CNCO1 + O: imine formation with methylamine; -24; -19
O=CC1CNCO1 + NO → ON=CC1CNCO1 + O: oxime formation; -57; -49
O=CC1CNCO1 + OO → O=C(O)C1CNCO1 + O: oxidation of the C(=O)-H group with hydrogen peroxide; -371; -363
O=CC1SCC1(O)NO + C → C=O + CC1SCC1(O)NO: exchange of groups with methane; 42; 33
O=CC1SCC1(O)NO + C#N → N#CC(O)C1SCC1(O)NO: addition of hydrogen cyanide to the carbonyl group; -61; -15
O=CC1SCC1(O)NO + ClCl → O=CC1(Cl)SCC1(O)NO + Cl: chlorination of a saturated carbon; -113; -110
O=CC1SCC1(O)NO + O → ONC1(O)CSC1C(O)O: hydration of the carbonyl group; -36; 12
O=CCc1ccccn1 + ClCl → O=CCc1cc(Cl)ccn1 + Cl: chlorination of the aromatic ring; -121; -119
O=CCc1ccccn1 + ClCl → O=CCc1ncccc1Cl + Cl: chlorination of the aromatic ring; -119; -115
O=CCc1ccccn1 + ClCl → O=CC(Cl)c1ccccn1 + Cl: chlorination of a saturated carbon; -108; -105
O=CCc1ccccn1 + OO → O=C(O)Cc1ccccn1 + O: oxidation of the C(=O)-H group with hydrogen peroxide; -374; -365